# Conformers, calculated (isolated molecules, atoms numbered as in the SMILES, hydrogens last, ±0.1 kcal/mol)

## C#C[C@H]1C(=O)NC(=O)[C@@H]1NC(C)=O

| conformer | shape | energy above the lowest (kcal/mol) |
| --- | --- | --- |
| 1 | C7-C9-N10-C11 -52°; C9-N10-C11-C12 173° | 0.00 |
| 2 | C7-C9-N10-C11 176°; C9-N10-C11-C12 -170° | 2.68 |
| 3 | C7-C9-N10-C11 136°; C9-N10-C11-C12 -168° | 2.83 |
| 4 | C7-C9-N10-C11 82°; C9-N10-C11-C12 16° | 5.68 |
| 5 | C7-C9-N10-C11 161°; C9-N10-C11-C12 16° | 5.93 |

## C#C[C@H]1C(=O)NC(=O)[C@H]1OC

| conformer | shape | energy above the lowest (kcal/mol) |
| --- | --- | --- |
| 1 | C7-C9-O10-C11 -77° | 0.00 |
| 2 | C7-C9-O10-C11 -78° | 0.51 |
| 3 | C7-C9-O10-C11 51° | 1.24 |

## C#C[C@H]1C(=O)NC(=O)[C@@H]1OC

| conformer | shape | energy above the lowest (kcal/mol) |
| --- | --- | --- |
| 1 | C7-C9-O10-C11 76° | 0.00 |
| 2 | C7-C9-O10-C11 169° | 0.81 |
| 3 | C7-C9-O10-C11 -54° | 1.77 |

## C#C[C@H]1C(=O)NC(=O)[C@@H]1SC

| conformer | shape | energy above the lowest (kcal/mol) |
| --- | --- | --- |
| 1 | C7-C9-S10-C11 68° | 0.00 |
| 2 | C7-C9-S10-C11 -51° | 1.18 |
| 3 | C7-C9-S10-C11 178° | 1.40 |

## C#C[C@H]1C(=O)NC(=O)[C@H]1c1ccc(Cl)cc1

| conformer | shape | energy above the lowest (kcal/mol) |
| --- | --- | --- |
| 1 | C7-C9-C10-C11 57° | 0.00 |
| 2 | C7-C9-C10-C11 35° | 0.05 |

## C#C[C@H]1C(=O)NC(=O)[C@H]1c1ccccc1

| conformer | shape | energy above the lowest (kcal/mol) |
| --- | --- | --- |
| 1 | C7-C9-C10-C11 -123° | 0.00 |
| 2 | C7-C9-C10-C11 -146° | 0.19 |